## Conformers (computed, isolated molecules, atoms numbered as in the SMILES, hydrogens last, machine-learned potential, ±0.4 kJ/mol)

### CC[C@H]1C(=O)NC(=O)[C@H]1[C@@H]1CO1

| conformer | shape | energy above the lowest (kJ/mol) |
| --- | --- | --- |
| 1 | C1-C2-C3-C4 167°; C7-C9-C10-C11 -86° | 0.00 |
| 2 | C1-C2-C3-C4 68°; C7-C9-C10-C11 -97° | 1.67 |
| 3 | C1-C2-C3-C4 -49°; C7-C9-C10-C11 -96° | 2.16 |
| 4 | C1-C2-C3-C4 -54°; C7-C9-C10-C11 -100° | 7.59 |
| 5 | C1-C2-C3-C4 -57°; C7-C9-C10-C11 3° | 13.66 |

### CC[C@H]1C(=O)NC(=O)[C@@H]1[C@H]1CO1

| conformer | shape | energy above the lowest (kJ/mol) |
| --- | --- | --- |
| 1 | C1-C2-C3-C4 -58°; C7-C9-C10-C11 -152° | 0.00 |
| 2 | C1-C2-C3-C4 172°; C7-C9-C10-C11 86° | 1.08 |
| 3 | C1-C2-C3-C4 72°; C7-C9-C10-C11 94° | 4.48 |

### CC[C@H]1C(=O)NC(=O)[C@H]1CC(=O)O

| conformer | shape | energy above the lowest (kJ/mol) |
| --- | --- | --- |
| 1 | C1-C2-C3-C4 161°; C7-C9-C10-C11 56°; C9-C10-C11-O12 -1°; C10-C11-O13-H24 179° | 0.00 |
| 2 | C1-C2-C3-C4 73°; C7-C9-C10-C11 58°; C9-C10-C11-O12 -5°; C10-C11-O13-H24 178° | 1.23 |
| 3 | C1-C2-C3-C4 -50°; C7-C9-C10-C11 -173°; C9-C10-C11-O12 -142°; C10-C11-O13-H24 178° | 3.30 |
| 4 | C1-C2-C3-C4 -51°; C7-C9-C10-C11 -74°; C9-C10-C11-O12 -31°; C10-C11-O13-H24 178° | 3.64 |
| 5 | C1-C2-C3-C4 166°; C7-C9-C10-C11 -73°; C9-C10-C11-O12 -51°; C10-C11-O13-H24 -180° | 7.16 |

### CC[C@H]1C(=O)NC(=O)[C@@H]1CC(=O)O

| conformer | shape | energy above the lowest (kJ/mol) |
| --- | --- | --- |
| 1 | C1-C2-C3-C4 175°; C7-C9-C10-C11 -59°; C9-C10-C11-O12 2°; C10-C11-O13-H24 -179° | 0.00 |
| 2 | C1-C2-C3-C4 -57°; C7-C9-C10-C11 -58°; C9-C10-C11-O12 2°; C10-C11-O13-H24 -179° | 1.59 |
| 3 | C1-C2-C3-C4 -56°; C7-C9-C10-C11 173°; C9-C10-C11-O12 -6°; C10-C11-O13-H24 179° | 3.06 |
| 4 | C1-C2-C3-C4 72°; C7-C9-C10-C11 -58°; C9-C10-C11-O12 2°; C10-C11-O13-H24 -179° | 3.13 |
| 5 | C1-C2-C3-C4 69°; C7-C9-C10-C11 174°; C9-C10-C11-O12 -5°; C10-C11-O13-H24 179° | 5.18 |

### CC[C@H]1C(=O)NC(=O)[C@@H]1O

| conformer | shape | energy above the lowest (kJ/mol) |
| --- | --- | --- |
| 1 | C1-C2-C3-C4 175°; C7-C9-O10-H19 38° | 0.00 |
| 2 | C1-C2-C3-C4 -58°; C7-C9-O10-H19 39° | 1.88 |
| 3 | C1-C2-C3-C4 74°; C7-C9-O10-H19 39° | 3.15 |

### CC[C@H]1C(=O)NC(=O)[C@H]1Oc1ccccc1

| conformer | shape | energy above the lowest (kJ/mol) |
| --- | --- | --- |
| 1 | C1-C2-C3-C4 175°; C7-C9-O10-C11 -97°; C9-O10-C11-C12 30° | 0.00 |
| 2 | C1-C2-C3-C4 176°; C7-C9-O10-C11 -94°; C9-O10-C11-C12 -159° | 0.07 |
| 3 | C1-C2-C3-C4 -53°; C7-C9-O10-C11 -160°; C9-O10-C11-C12 173° | 1.26 |
| 4 | C1-C2-C3-C4 -55°; C7-C9-O10-C11 -92°; C9-O10-C11-C12 -156° | 1.96 |